**Computed conformers (isolated molecules, atoms numbered as in the SMILES, hydrogens last, from a machine-learned potential, ±0.004 eV)**

**C=C/C=C/c1cc(S(=O)(=O)NC(C)C)ccn1**

conformer,shape,ΔE (eV)
1,C1-C2-C3-C4 179°; C3-C4-C5-C6 178°; C6-C7-S8-O9 12°; C7-S8-N11-C12 88°; S8-N11-C12-C13 -151°,0.000
2,C1-C2-C3-C4 179°; C3-C4-C5-C6 179°; C6-C7-S8-O9 170°; C7-S8-N11-C12 -87°; S8-N11-C12-C13 -85°,0.001
3,C1-C2-C3-C4 180°; C3-C4-C5-C6 -5°; C6-C7-S8-O9 143°; C7-S8-N11-C12 89°; S8-N11-C12-C13 -150°,0.026
4,C1-C2-C3-C4 -180°; C3-C4-C5-C6 5°; C6-C7-S8-O9 -13°; C7-S8-N11-C12 -88°; S8-N11-C12-C13 -85°,0.026
5,C1-C2-C3-C4 179°; C3-C4-C5-C6 -6°; C6-C7-S8-O9 -6°; C7-S8-N11-C12 96°; S8-N11-C12-C13 -73°,0.031

**C#CCC[C@H](C)Cl**

conformer,shape,ΔE (eV)
1,C2-C3-C4-C5 62°; C3-C4-C5-C6 -175°,0.000
2,C2-C3-C4-C5 176°; C3-C4-C5-C6 -177°,0.029
3,C2-C3-C4-C5 -57°; C3-C4-C5-C6 -62°,0.040
4,C2-C3-C4-C5 -180°; C3-C4-C5-C6 59°,0.064
5,C2-C3-C4-C5 -175°; C3-C4-C5-C6 -65°,0.077

**C#CC[C@H](N)C(=O)NCCF**

conformer,shape,ΔE (eV)
1,C2-C3-C4-N5 54°; C3-C4-N5-H16 -39°; C3-C4-C6-O7 -39°; C4-C6-N8-C9 -176°; C6-N8-C9-C10 86°,0.000
2,C2-C3-C4-N5 -60°; C3-C4-N5-H16 -47°; C3-C4-C6-O7 -32°; C4-C6-N8-C9 -179°; C6-N8-C9-C10 84°,0.007
3,C2-C3-C4-N5 60°; C3-C4-N5-H16 37°; C3-C4-C6-O7 -70°; C4-C6-N8-C9 -169°; C6-N8-C9-C10 83°,0.058
4,C2-C3-C4-N5 54°; C3-C4-N5-H16 -40°; C3-C4-C6-O7 -41°; C4-C6-N8-C9 180°; C6-N8-C9-C10 -81°,0.062
5,C2-C3-C4-N5 -59°; C3-C4-N5-H16 -47°; C3-C4-C6-O7 -35°; C4-C6-N8-C9 177°; C6-N8-C9-C10 -80°,0.066

**CC#CCC(=O)[C@H](O)COC**

conformer,shape,ΔE (eV)
1,C3-C4-C5-O6 -140°; C4-C5-C7-O8 177°; C5-C7-O8-H18 -4°; C5-C7-C9-O10 47°; C7-C9-O10-C11 174°; hydrogen bond O8-H···O6 2.00 Å,0.000
2,C3-C4-C5-O6 -140°; C4-C5-C7-O8 177°; C5-C7-O8-H18 5°; C5-C7-C9-O10 41°; C7-C9-O10-C11 78°; hydrogen bond O8-H···O6 1.99 Å,0.009
3,C3-C4-C5-O6 -131°; C4-C5-C7-O8 -174°; C5-C7-O8-H18 -7°; C5-C7-C9-O10 -68°; C7-C9-O10-C11 -81°; hydrogen bond O8-H···O6 1.99 Å,0.041
4,C3-C4-C5-O6 -120°; C4-C5-C7-O8 -167°; C5-C7-O8-H18 -11°; C5-C7-C9-O10 -67°; C7-C9-O10-C11 -175°; hydrogen bond O8-H···O6 1.99 Å,0.044

**OB(O)CC[C@H](Br)CF**

conformer,shape,ΔE (eV)
1,H10-O1-B2-O3 -180°; O1-B2-O3-H11 0°; O1-B2-C4-C5 177°; B2-C4-C5-C6 -178°; C4-C5-C6-Br7 -67°,0.000
2,H10-O1-B2-O3 180°; O1-B2-O3-H11 0°; O1-B2-C4-C5 -174°; B2-C4-C5-C6 -175°; C4-C5-C6-Br7 65°,0.018
3,H10-O1-B2-O3 -6°; O1-B2-O3-H11 1°; O1-B2-C4-C5 -62°; B2-C4-C5-C6 -85°; C4-C5-C6-Br7 178°,0.201
4,H10-O1-B2-O3 1°; O1-B2-O3-H11 -1°; O1-B2-C4-C5 -162°; B2-C4-C5-C6 62°; C4-C5-C6-Br7 -171°,0.202

**C=C[C@H]1C[C@H]2S[C@H]2CC[C@]1(C(=O)O)[C@@H](Oc1cnns1)SCO**

conformer,shape,ΔE (eV)
1,C1-C2-C3-C4 109°; C9-C10-C11-O12 122°; C10-C11-O13-H36 -178°; C9-C10-C14-O15 160°; C10-C14-O15-C16 -133°,0.000
2,C1-C2-C3-C4 110°; C9-C10-C11-O12 125°; C10-C11-O13-H36 -178°; C9-C10-C14-O15 163°; C10-C14-O15-C16 -157°,0.003
3,C1-C2-C3-C4 109°; C9-C10-C11-O12 123°; C10-C11-O13-H36 -179°; C9-C10-C14-O15 159°; C10-C14-O15-C16 -162°,0.075
4,C1-C2-C3-C4 109°; C9-C10-C11-O12 -52°; C10-C11-O13-H36 179°; C9-C10-C14-O15 162°; C10-C14-O15-C16 -163°,0.102
5,C1-C2-C3-C4 109°; C9-C10-C11-O12 8°; C10-C11-O13-H36 -174°; C9-C10-C14-O15 -66°; C10-C14-O15-C16 -154°,0.177